Bonds broken and formed (computed, gas phase, 298.15 K, bond dissociation enthalpies in kcal/mol, machine-learned potential, ±0.5 kcal/mol):

O=C(C[N+](=O)[O-])OCO + water (O) -> O=C(C[N+](=O)[O-])OO + methanol (CO)
Broken: O-C in O=C(C[N+](=O)[O-])OCO 96.2, O-H in water (O) 118.6
Formed: O-O in O=C(C[N+](=O)[O-])OO 46.4, C-H in methanol (CO) 96.0
ΔH = 214.8 - 142.4 = 72.4 kcal/mol

CC(=O)Oc1cc(C(=O)O)ccn1 + methane (C) -> acetic acid (CC(=O)O) + 2-acetoxypyridine (CC(=O)Oc1ccccn1)
Broken: C-C in CC(=O)Oc1cc(C(=O)O)ccn1 104.8, C-H in methane (C) 104.7
Formed: C-C in acetic acid (CC(=O)O) 93.8, C-H in 2-acetoxypyridine (CC(=O)Oc1ccccn1) 112.6
ΔH = 209.5 - 206.4 = 3.1 kcal/mol